Reaction enthalpies from bond strengths (calculated, isolated molecules, 298.15 K, bond dissociation enthalpies in kcal/mol, from a machine-learned potential, ±0.5 kcal/mol):

C=C(C)C(=C=O)COC + [H][H] (hydrogen) → COCC=C=O + C=CC (propene): ΔH -2.3 kcal/mol
  broken: C-C in C=C(C)C(=C=O)COC 103.5, H-H in [H][H] (hydrogen) 104.1
  formed: C-H in COCC=C=O 102.3, C-H in C=CC (propene) 107.6